Calculated reaction enthalpies from bond strengths (gas phase, 298.15 K, bond dissociation enthalpies in kJ/mol, ±2 kJ/mol)

C=CC1CCCC(SC)C1 + hydrogen peroxide (OO) → water (O) + C=C(O)C1CCCC(SC)C1; broken H-C in C=CC1CCCC(SC)C1 452, O-O in hydrogen peroxide (OO) 210; formed H-O in water (O) 496, C-O in C=C(O)C1CCCC(SC)C1 457; ΔH 662 - 953 = -291 kJ/mol